Conformers of CC(=O)N[C@](COC(/C=N/O)=N\O)(c1cnncc1C)S(C)(=O)=O (computed, isolated molecules, atoms numbered as in the SMILES, hydrogens last, ±0.1 kcal/mol)

conformer,shape,relative energy (kcal/mol)
1,C1-C2-N4-C5 -171°; C2-N4-C5-C6 59°; N4-C5-C6-O7 50°; C5-C6-O7-C8 -97°; C6-O7-C8-C9 -57°; hydrogen bond N4-H···O24 2.18 Å; hydrogen bond O13-H···O24 2.10 Å,0.00
2,C1-C2-N4-C5 173°; C2-N4-C5-C6 59°; N4-C5-C6-O7 42°; C5-C6-O7-C8 -100°; C6-O7-C8-C9 -49°; hydrogen bond N4-H···O23 2.24 Å,1.21
3,C1-C2-N4-C5 176°; C2-N4-C5-C6 50°; N4-C5-C6-O7 42°; C5-C6-O7-C8 -127°; C6-O7-C8-C9 135°; hydrogen bond N4-H···O23 2.26 Å,1.33
4,C1-C2-N4-C5 -161°; C2-N4-C5-C6 58°; N4-C5-C6-O7 27°; C5-C6-O7-C8 100°; C6-O7-C8-C9 50°; hydrogen bond N4-H···O23 2.25 Å,2.21
5,C1-C2-N4-C5 -167°; C2-N4-C5-C6 59°; N4-C5-C6-O7 41°; C5-C6-O7-C8 140°; C6-O7-C8-C9 -136°; hydrogen bond N4-H···O24 2.18 Å,4.98